A molecule relaxed and distorted: computed positions (bohr); atoms in the order of the SMILES, hydrogens last

C#CC[C@@H](O)[C@H](O)CCCl:

Relaxed:
atom x y z
C1 0.926 7.302 2.936
C2 1.143 5.644 1.387
C3 1.275 3.527 -0.378
C4 0.354 1.092 0.872
O5 -2.110 1.400 1.888
C6 0.162 -1.052 -1.034
O7 -1.690 -0.476 -2.883
C8 -0.416 -3.559 0.254
C9 -0.515 -5.742 -1.588
Cl10 2.546 -6.391 -2.886
H11 0.784 8.803 4.260
H12 3.218 3.268 -1.022
H13 0.109 3.914 -2.030
H14 1.679 0.557 2.370
H15 -2.143 2.965 2.811
H16 1.951 -1.204 -2.045
H17 -3.153 0.099 -1.963
H18 -2.250 -3.411 1.190
H19 0.996 -3.940 1.707
H20 -1.744 -5.316 -3.173
H21 -1.127 -7.474 -0.675

0.2193 hartree higher:
atom x y z
C1 0.914 7.182 3.028
C2 1.292 5.845 1.060
C3 1.463 3.353 -0.506
C4 0.192 0.877 1.332
O5 -2.081 1.438 1.893
C6 0.205 -0.860 -1.084
O7 -1.486 -0.340 -3.279
C8 -0.607 -3.669 0.216
C9 -0.497 -5.531 -1.862
Cl10 2.621 -6.472 -2.983
H11 0.922 8.800 4.173
H12 3.082 3.141 -1.153
H13 -0.052 3.928 -2.121
H14 1.609 0.839 2.776
H15 -2.065 2.666 3.051
H16 1.923 -1.137 -2.237
H17 -3.340 0.020 -2.031
H18 -2.507 -3.287 1.367
H19 0.947 -3.745 1.577
H20 -1.424 -5.067 -3.393
H21 -1.035 -7.540 -0.605